## Computed tautomers (isolated molecules, 298.15 K, machine-learned potential, ±1.8 kJ/mol)

tautomer A: tautomer B; ΔH (A to B) (kJ/mol); ΔG (A to B) (kJ/mol); B at equilibrium (%)
CC(=O)C1NC1CF: CC(O)=C1NC1CF; 100.8; 100.3; <1
CC(=O)C1NC1CF: C=C(O)C1NC1CF; 48.7; 53.2; <1
CC(=O)CC1NC1C(C)(C)C: CC(O)=CC1NC1C(C)(C)C; 34.6; 37.8; <1
CC(=O)CC1NC1C(C)(C)C: C=C(O)CC1NC1C(C)(C)C; 36.4; 43.1; <1